Geometry, calculated (isolated molecules, Å, at the energy minimum):

C1CO[C@H]2CCSC[C@@H]2C1, C8H14OS:

24
C8H14OS
C -1.1333 -2.1289 0.5250
C -1.7169 -0.9832 1.3304
O -0.7351 -0.0061 1.6271
C -0.1860 0.5748 0.4562
C 0.7486 1.6769 0.9126
C 1.3473 2.4436 -0.2563
S 2.3374 1.3907 -1.3402
C 1.0735 0.1468 -1.6753
C 0.5006 -0.4781 -0.4106
C -0.4925 -1.5879 -0.7471
H -1.9173 -2.8513 0.2925
H -0.3813 -2.6379 1.1310
H -2.5394 -0.5153 0.7725
H -2.1028 -1.3225 2.2891
H -1.0054 1.0186 -0.1350
H 1.5435 1.2353 1.5152
H 0.1843 2.3590 1.5514
H 2.0209 3.2228 0.0962
H 0.5640 2.9238 -0.8461
H 0.2745 0.5956 -2.2715
H 1.5550 -0.6137 -2.2903
H 1.3231 -0.8976 0.1767
H -1.2711 -1.1817 -1.4017
H 0.0082 -2.3835 -1.3020

Rotational constants (GHz): 2.323, 0.826, 0.646

O/N=C\[C@H]1C[C@H]2CCS[C@@H]2N1, C7H12N2OS:

23
C7H12N2OS
O -1.2815 -1.0878 -3.3332
N -2.3498 -1.2993 -2.4374
C -1.9187 -1.3454 -1.2385
C -0.4896 -1.2093 -0.8121
C 0.0516 0.2553 -1.0043
C 0.7781 0.4821 0.3098
C 1.0450 1.8062 0.9886
C 1.5176 1.4028 2.3993
S 0.6484 -0.1598 2.8728
C -0.1419 -0.2634 1.2550
N -0.3657 -1.5585 0.6322
H -1.7246 -1.1108 -4.1837
H -2.6751 -1.5103 -0.4821
H 0.1066 -1.9031 -1.4045
H -0.7803 0.9517 -1.1206
H 0.6794 0.3279 -1.8879
H 1.7167 -0.0841 0.2899
H 1.8040 2.4118 0.4948
H 0.1260 2.3920 1.0487
H 2.5873 1.2036 2.4033
H 1.3031 2.1627 3.1458
H -1.1065 0.2522 1.2983
H 0.4701 -2.1165 0.7656

Rotational constants (GHz): 2.562, 0.514, 0.454

CC(C)N(CF)C(=O)O, C5H10FNO2:

19
C5H10FNO2
C 1.4320 1.1747 -0.4694
C 0.0941 0.8646 0.1846
C 0.1703 0.9312 1.7024
N -0.4220 -0.4436 -0.2479
C 0.4228 -1.5797 -0.2241
F 1.1405 -1.7080 -1.4098
C -1.6893 -0.5044 -0.7499
O -2.4577 0.4258 -0.8232
O -2.0165 -1.7516 -1.1598
H 1.3631 1.1081 -1.5526
H 1.7370 2.1840 -0.1979
H 2.2121 0.4899 -0.1362
H -0.6451 1.5815 -0.1617
H -0.8086 0.7550 2.1444
H 0.5207 1.9135 2.0166
H 0.8680 0.1902 2.0954
H 1.1540 -1.4694 0.5728
H -0.1549 -2.4874 -0.1011
H -2.9201 -1.6743 -1.4826

Rotational constants (GHz): 1.894, 1.459, 1.012

CC[C@]1(SCN2[C@@H](CN)SCCC[C@H]2[C@H](C)O)COC[C@H]1SC, C16H32N2O2S3:

55
C16H32N2O2S3
C -4.0038 -0.0733 -1.5789
C -3.6741 0.0738 -0.1014
C -2.8186 -1.0475 0.5140
S -1.2668 -1.3006 -0.3818
C -0.5693 0.3813 -0.3822
N 0.8415 0.2714 -0.7001
C 1.6007 -0.1216 0.4804
C 2.9598 -0.7727 0.2053
N 3.4864 -1.5292 1.3302
S 1.6968 1.1443 1.8047
C 3.0782 2.1943 1.2803
C 3.1053 2.6477 -0.1870
C 1.7597 2.6586 -0.9128
C 1.3320 1.3436 -1.5832
C 2.3524 0.7661 -2.5735
C 2.7031 1.7444 -3.6737
O 1.7898 -0.3801 -3.1885
C -3.5843 -2.3746 0.5130
O -4.5435 -2.2263 1.5415
C -3.8709 -1.6147 2.6346
C -2.7158 -0.7708 2.0483
S -1.1432 -1.0098 2.9034
C -0.8318 -2.7770 2.7493
H -4.5929 -0.9679 -1.7743
H -4.5888 0.7820 -1.9147
H -3.1007 -0.1320 -2.1843
H -4.6002 0.1214 0.4778
H -3.1599 1.0231 0.0662
H -1.0669 0.9737 -1.1463
H -0.7458 0.8349 0.5995
H 0.9852 -0.8832 0.9653
H 2.8475 -1.4458 -0.6458
H 3.7035 -0.0280 -0.0723
H 2.8818 -2.3166 1.5286
H 3.4797 -0.9487 2.1608
H 2.9755 3.0583 1.9376
H 4.0197 1.7112 1.5405
H 3.5231 3.6559 -0.2080
H 3.8110 2.0286 -0.7406
H 0.9704 2.9757 -0.2279
H 1.8007 3.4087 -1.7042
H 0.4721 1.5868 -2.2125
H 3.2709 0.4786 -2.0549
H 3.2947 1.2329 -4.4300
H 3.2832 2.5835 -3.2925
H 1.7974 2.1239 -4.1477
H 1.2780 -0.8162 -2.4948
H -4.1098 -2.5764 -0.4160
H -2.9038 -3.2080 0.7258
H -4.5941 -1.0072 3.1742
H -3.4849 -2.3781 3.3134
H -2.9003 0.2900 2.2225
H -1.6452 -3.3710 3.1607
H -0.6481 -3.0504 1.7131
H 0.0634 -2.9671 3.3389

Rotational constants (GHz): 0.326, 0.142, 0.120

C=C[C@H]1C[C@H]1CN, C6H11N:

18
C6H11N
C -0.3236 -0.8299 -2.4921
C 0.2512 -0.3393 -1.3920
C 0.2850 -1.0407 -0.0977
C 1.4408 -0.8213 0.8530
C 0.0892 -0.2877 1.2045
C -0.1768 1.1905 1.1888
N -1.5769 1.4329 0.8508
H -0.8027 -1.8001 -2.4886
H -0.3224 -0.2774 -3.4198
H 0.7291 0.6331 -1.4392
H -0.1297 -2.0395 -0.1196
H 1.8214 -1.6755 1.3911
H 2.1901 -0.1058 0.5437
H -0.4707 -0.8285 1.9552
H 0.0073 1.5985 2.1839
H 0.5328 1.6805 0.5119
H -1.7649 1.0870 -0.0819
H -1.7791 2.4233 0.8478

Rotational constants (GHz): 3.504, 2.098, 1.476

CO/C=C/[C@](C)(CCO)c1ccccc1, C13H18O2:

33
C13H18O2
C -0.9652 2.7221 -2.5975
O -0.1761 1.6716 -3.1235
C 0.0788 0.6404 -2.2821
C -0.3484 0.5021 -1.0221
C -0.0115 -0.6650 -0.1122
C 0.7511 -1.7522 -0.8641
C -1.3119 -1.2647 0.4829
C -2.2638 -1.9366 -0.4950
O -2.8861 -1.0380 -1.3991
C 0.8047 -0.1217 1.0678
C 0.2938 0.9296 1.8385
C 0.9924 1.4347 2.9261
C 2.2273 0.8978 3.2760
C 2.7471 -0.1459 2.5247
C 2.0426 -0.6497 1.4328
H -1.0602 3.4558 -3.3904
H -1.9546 2.3612 -2.3098
H -0.4804 3.1740 -1.7305
H 0.6988 -0.0934 -2.7751
H -0.9652 1.2748 -0.5838
H 0.1902 -2.0820 -1.7370
H 1.7219 -1.3958 -1.2062
H 0.9118 -2.6201 -0.2252
H -1.0192 -2.0038 1.2347
H -1.8598 -0.4795 1.0071
H -3.0747 -2.3952 0.0688
H -1.7568 -2.7395 -1.0380
H -2.1878 -0.5429 -1.8368
H -0.6654 1.3639 1.5915
H 0.5715 2.2479 3.5012
H 2.7734 1.2884 4.1226
H 3.7047 -0.5760 2.7833
H 2.4770 -1.4623 0.8707

Rotational constants (GHz): 0.797, 0.393, 0.329